Computed conformers (gas phase, atoms numbered as in the SMILES, hydrogens last, ±0.1 kcal/mol):

O=C[C@@H](CC(F)F)[C@@H]1CO1

conformer  shape                                                                   energy above the lowest (kcal/mol)
1          O1-C2-C3-C4 0°; C2-C3-C4-C5 -68°; C3-C4-C5-F6 -57°; C2-C3-C8-C9 139°    0.00
2          O1-C2-C3-C4 3°; C2-C3-C4-C5 -170°; C3-C4-C5-F6 50°; C2-C3-C8-C9 134°    0.26
3          O1-C2-C3-C4 5°; C2-C3-C4-C5 64°; C3-C4-C5-F6 -179°; C2-C3-C8-C9 142°    0.98
4          O1-C2-C3-C4 2°; C2-C3-C4-C5 -72°; C3-C4-C5-F6 -58°; C2-C3-C8-C9 -102°   1.18
5          O1-C2-C3-C4 -1°; C2-C3-C4-C5 -161°; C3-C4-C5-F6 177°; C2-C3-C8-C9 -75°  1.69

O=C[C@@H](CC(F)F)[C@H]1CO1

conformer  shape                                                                    energy above the lowest (kcal/mol)
1          O1-C2-C3-C4 -124°; C2-C3-C4-C5 -164°; C3-C4-C5-F6 180°; C2-C3-C8-C9 96°  0.00
2          O1-C2-C3-C4 -7°; C2-C3-C4-C5 -68°; C3-C4-C5-F6 -176°; C2-C3-C8-C9 -39°   0.06
3          O1-C2-C3-C4 -35°; C2-C3-C4-C5 -84°; C3-C4-C5-F6 -66°; C2-C3-C8-C9 -39°   0.77
4          O1-C2-C3-C4 5°; C2-C3-C4-C5 66°; C3-C4-C5-F6 67°; C2-C3-C8-C9 -25°       0.84
5          O1-C2-C3-C4 -14°; C2-C3-C4-C5 -168°; C3-C4-C5-F6 -64°; C2-C3-C8-C9 -45°  0.85

OCCC1=CCC1

conformer  shape                                                  energy above the lowest (kcal/mol)
1          H8-O1-C2-C3 48°; O1-C2-C3-C4 -62°; C2-C3-C4-C5 101°    0.00
2          H8-O1-C2-C3 179°; O1-C2-C3-C4 -179°; C2-C3-C4-C5 0°    1.34
3          H8-O1-C2-C3 178°; O1-C2-C3-C4 176°; C2-C3-C4-C5 118°   1.47
4          H8-O1-C2-C3 63°; O1-C2-C3-C4 175°; C2-C3-C4-C5 117°    1.47
5          H8-O1-C2-C3 177°; O1-C2-C3-C4 -67°; C2-C3-C4-C5 -117°  1.67

Cc1ccc(C=C=CCc2ccc(N)cc2)cc1

conformer  shape                                                                           energy above the lowest (kcal/mol)
1          C4-C5-C6-C7 178°; C7-C8-C9-C10 110°; C8-C9-C10-C11 102°; C12-C13-N14-H30 156°   0.00
2          C4-C5-C6-C7 -2°; C7-C8-C9-C10 109°; C8-C9-C10-C11 104°; C12-C13-N14-H30 -155°   0.04
3          C4-C5-C6-C7 178°; C7-C8-C9-C10 106°; C8-C9-C10-C11 100°; C12-C13-N14-H30 -27°   0.07
4          C4-C5-C6-C7 -179°; C7-C8-C9-C10 114°; C8-C9-C10-C11 101°; C12-C13-N14-H30 156°  0.11
5          C4-C5-C6-C7 177°; C7-C8-C9-C10 118°; C8-C9-C10-C11 110°; C12-C13-N14-H30 -28°   0.67

COCN(C=O)Cc1ccc(C)cc1

conformer  shape                                                                                      energy above the lowest (kcal/mol)
1          C1-O2-C3-N4 -67°; O2-C3-N4-C5 114°; C3-N4-C5-O6 177°; C3-N4-C7-C8 -75°; N4-C7-C8-C9 106°   0.00
2          C1-O2-C3-N4 -67°; O2-C3-N4-C5 114°; C3-N4-C5-O6 177°; C3-N4-C7-C8 -75°; N4-C7-C8-C9 111°   0.07
3          C1-O2-C3-N4 -64°; O2-C3-N4-C5 112°; C3-N4-C5-O6 -178°; C3-N4-C7-C8 88°; N4-C7-C8-C9 -100°  0.12
4          C1-O2-C3-N4 173°; O2-C3-N4-C5 108°; C3-N4-C5-O6 178°; C3-N4-C7-C8 -75°; N4-C7-C8-C9 112°   1.51
5          C1-O2-C3-N4 -173°; O2-C3-N4-C5 -107°; C3-N4-C5-O6 -178°; C3-N4-C7-C8 75°; N4-C7-C8-C9 69°  1.53

C=C/C=C(/N)C(=O)C=O

conformer  shape                                                                                                    energy above the lowest (kcal/mol)
1          C1-C2-C3-C4 179°; C3-C4-N5-H14 -14°; C3-C4-C6-O7 -14°; C4-C6-C8-O9 -13°; hydrogen bond N5-H···O9 2.03 Å  0.00
2          C1-C2-C3-C4 -178°; C3-C4-N5-H14 -26°; C3-C4-C6-O7 160°; C4-C6-C8-O9 -35°                                 0.72
3          C1-C2-C3-C4 -177°; C3-C4-N5-H14 29°; C3-C4-C6-O7 -167°; C4-C6-C8-O9 -137°                                1.98
4          C1-C2-C3-C4 40°; C3-C4-N5-H14 31°; C3-C4-C6-O7 -156°; C4-C6-C8-O9 44°                                    2.09
5          C1-C2-C3-C4 36°; C3-C4-N5-H14 30°; C3-C4-C6-O7 -159°; C4-C6-C8-O9 -165°                                  2.54